# Conformers of C(=N/c1cccnc1)/N1CC[C@H]2SCC[C@@H]21 (computed, gas phase, atoms numbered as in the SMILES, hydrogens last, ±0.1 kcal/mol)

conformer: shape | ΔE (kcal/mol)
- 1: C1-N2-C3-C4 -128°; N2-C1-N9-C10 26° | 0.00
- 2: C1-N2-C3-C4 62°; N2-C1-N9-C10 27° | 0.47
- 3: C1-N2-C3-C4 -132°; N2-C1-N9-C10 -164° | 1.21
- 4: C1-N2-C3-C4 56°; N2-C1-N9-C10 -163° | 1.55